## Heats of reaction (computed, gas phase, 298.15 K, ±0.03 eV)

reaction: type, ΔH (eV)
O=NOCc1ccc([N+](=O)[O-])cc1 + C → CON=O + Cc1ccc([N+](=O)[O-])cc1: exchange of groups with methane, 0.117
O=NOCc1ccc([N+](=O)[O-])cc1 + O[N+](=O)[O-] → O=NOCc1ccc([N+](=O)[O-])cc1[N+](=O)[O-] + O: nitration of the aromatic ring with nitric acid, -1.121
O=NOCc1ccc([N+](=O)[O-])cc1 + O[N+](=O)[O-] → O=NOCc1ccc([N+](=O)[O-])c([N+](=O)[O-])c1 + O: nitration of the aromatic ring with nitric acid, -0.796
O=NOCc1ccc([N+](=O)[O-])cc1 + O → O=[N+]([O-])c1ccc(CO)cc1 + O=NO: hydrolysis of the nitrite, 0.187
O=NOCc1ccco1 + C → CON=O + Cc1ccco1: exchange of groups with methane, 0.114
O=NOCc1ccco1 + O → OCc1ccco1 + O=NO: hydrolysis of the nitrite, 0.202
O=NOCc1ccco1 + ClCl → O=NOC(Cl)c1ccco1 + Cl: chlorination of a saturated carbon, -1.205
O=NOCc1ccco1 + ClCl → O=NOCc1occc1Cl + Cl: chlorination of the aromatic ring, -1.145
O=NOCc1ccncc1 + ClCl → O=NOCc1ccncc1Cl + Cl: chlorination of the aromatic ring, -1.278
O=NOCc1ccncc1 + O → OCc1ccncc1 + O=NO: hydrolysis of the nitrite, 0.191
O=NOCc1ccncc1 + O[N+](=O)[O-] → O=NOCc1ccnc([N+](=O)[O-])c1 + O: nitration of the aromatic ring with nitric acid, -1.242
O=NOCc1ccncc1 + C → CON=O + Cc1ccncc1: exchange of groups with methane, 0.121